Computed vibrations (isolated molecules, harmonic)

C[C@H](CO)[C@H]1CCN(C)[C@@H]2CCCC[C@]21C, C14H27NO:

Vibrational wavenumbers, cm⁻¹: 47, 85, 98, 107, 158, 179, 191, 200, 220, 247, 252, 258, 293, 299, 321, 330, 337, 342, 371, 399, 410, 441, 468, 480, 505, 539, 561, 590, 696, 744, 793, 821, 842, 853, 879, 899, 925, 934, 952, 961, 994, 998, 1009, 1028, 1047, 1058, 1068, 1075, 1090, 1109, 1119, 1126, 1142, 1152, 1179, 1185, 1188, 1199, 1216, 1233, 1236, 1259, 1282, 1288, 1290, 1306, 1321, 1331, 1349, 1358, 1369, 1374, 1376, 1385, 1389, 1393, 1402, 1406, 1411, 1413, 1421, 1459, 1459, 1484, 1486, 1489, 1494, 1498, 1501, 1504, 1510, 1514, 1520, 1522, 1526, 1531, 2892, 2920, 2928, 3001, 3006, 3014, 3015, 3036, 3038, 3042, 3048, 3052, 3058, 3061, 3067, 3072, 3074, 3085, 3087, 3092, 3097, 3108, 3124, 3135, 3138, 3146, 3860
Zero-point energy: 1049 kJ/mol
Entropy at 298.15 K (vibrations below 60 cm^-1 counted as 60): 524.0 J/(mol K)
Rotational constants (GHz): 0.672, 0.436, 0.366

C[C@H](CO)[C@H]1CCN(C)[C@@H]2CCCC[C@@]21C, C14H27NO:

Vibrational wavenumbers, cm⁻¹: 52, 84, 98, 107, 159, 188, 206, 220, 231, 251, 269, 276, 283, 306, 330, 333, 340, 350, 372, 411, 432, 454, 466, 478, 510, 550, 572, 614, 696, 754, 787, 806, 840, 849, 884, 886, 906, 924, 930, 971, 983, 990, 1018, 1034, 1044, 1057, 1065, 1066, 1079, 1101, 1114, 1127, 1142, 1146, 1150, 1171, 1174, 1194, 1222, 1238, 1246, 1262, 1274, 1286, 1309, 1312, 1324, 1347, 1352, 1362, 1370, 1373, 1385, 1387, 1392, 1394, 1400, 1407, 1410, 1416, 1422, 1433, 1461, 1477, 1489, 1490, 1493, 1501, 1502, 1504, 1508, 1514, 1518, 1522, 1525, 1537, 2911, 2932, 2938, 2992, 3018, 3024, 3029, 3032, 3035, 3037, 3050, 3061, 3066, 3069, 3069, 3082, 3086, 3088, 3095, 3099, 3102, 3103, 3107, 3125, 3132, 3139, 3853
Zero-point energy: 1050 kJ/mol
Entropy at 298.15 K (vibrations below 60 cm^-1 counted as 60): 519.5 J/(mol K)
Rotational constants (GHz): 0.820, 0.390, 0.350

C[C@H](CO)[C@H]1CNc2nnc(B(O)O)nc2C1, C9H15BN4O3:

Vibrational wavenumbers, cm⁻¹: 33, 46, 58, 88, 110, 118, 146, 181, 214, 229, 259, 272, 303, 318, 335, 378, 390, 406, 422, 466, 500, 521, 556, 574, 589, 622, 647, 670, 680, 698, 738, 771, 816, 847, 884, 920, 944, 954, 966, 999, 1025, 1043, 1056, 1073, 1097, 1103, 1124, 1152, 1170, 1201, 1227, 1242, 1248, 1265, 1289, 1300, 1320, 1352, 1365, 1376, 1380, 1404, 1409, 1417, 1427, 1456, 1474, 1498, 1508, 1511, 1517, 1533, 1550, 1578, 1607, 3002, 3015, 3031, 3032, 3038, 3069, 3102, 3110, 3112, 3125, 3125, 3617, 3814, 3828, 3854
Zero-point energy: 687 kJ/mol
Entropy at 298.15 K (vibrations below 60 cm^-1 counted as 60): 530.5 J/(mol K)
Rotational constants (GHz): 1.072, 0.240, 0.218